Calculated effects of one substituent (isolated molecules, 298.15 K, ±0.5 kcal/mol):

Bond dissociation enthalpy:

substituent: molecule; product; bond dissociation enthalpy (kcal/mol)
- cyclopropyl: C=Cc1ccc(C2CC2)o1; C=Cc1[c]cc(C2CC2)o1 + [H]; 119.7
- methyl: C=Cc1ccc(C)o1; C=Cc1[c]cc(C)o1 + [H]; 119.8
- acetamido: C=Cc1ccc(NC(C)=O)o1; C=Cc1[c]cc(NC(C)=O)o1 + [H]; 119.8
- chloro: C=Cc1ccc(Cl)o1; C=Cc1[c]cc(Cl)o1 + [H]; 120.0
- carbamoyl: C=Cc1ccc(C(N)=O)o1; C=Cc1[c]cc(C(N)=O)o1 + [H]; 120.2

substituent: molecule; product; bond dissociation enthalpy (kcal/mol)
- cyclobutyl: CC#CC(=N)CC1CCC1; CC#CC(=[N])CC1CCC1 + [H]; 92.5
- propargyl: C#CCCC(=N)C#CC; C#CCCC(=[N])C#CC + [H]; 92.9
- H: CC#CC(C)=N; CC#CC(C)=[N] + [H]; 92.9
- aminomethyl: CC#CC(=N)CCN; CC#CC(=[N])CCN + [H]; 93.5
- trifluoromethoxy: CC#CC(=N)COC(F)(F)F; CC#CC(=[N])COC(F)(F)F + [H]; 94.9

Hydrolysis of the C(=O)-N bond with O:

substituent: molecule; product; reaction enthalpy (kcal/mol)
- vinyl: C=CCOC(=O)NCBr; C=CCOC(=O)O + NCBr; 3.7
- chloro: O=C(NCBr)OCCl; NCBr + O=C(O)OCCl; 3.8
- ethyl: CCCOC(=O)NCBr; CCCOC(=O)O + NCBr; 3.9
- isopropyl: CC(C)COC(=O)NCBr; CC(C)COC(=O)O + NCBr; 4.5
- acetyl: CC(=O)COC(=O)NCBr; CC(=O)COC(=O)O + NCBr; 4.7